Geometry (calculated, isolated molecules, Å, at the energy minimum)

19
C7H9NO2
C -0.062 0.250 0.882
C 0.807 -2.493 -3.164
C 0.839 -1.164 -2.546
H 0.225 -0.571 1.530
O 2.047 -1.823 -2.958
O -0.437 0.494 3.676
H -1.665 3.255 2.766
C 0.139 0.104 -0.543
C 0.659 -1.000 -1.098
H -0.890 2.193 0.859
H -1.521 2.624 4.369
N -1.320 2.553 3.389
C -0.765 1.397 2.929
H 0.499 -2.588 -4.197
H 0.971 -1.831 -0.474
H 0.570 -0.313 -3.161
C -0.587 1.341 1.457
H 0.646 -3.360 -2.535
H -0.154 0.933 -1.180

Structure: NC(=O)/C=C/C=C/[C@@H]1CO1